## Conformers (computed, isolated molecules, atoms numbered as in the SMILES, hydrogens last, from a machine-learned potential, ±0.4 kJ/mol)

### C=CCc1ccc(CC(=O)O)cc1

conformer,shape,ΔE (kJ/mol)
1,C1-C2-C3-C4 0°; C2-C3-C4-C5 -88°; C6-C7-C8-C9 -99°; C7-C8-C9-O10 -93°; C8-C9-O11-H23 -177°,0.0
2,C1-C2-C3-C4 -120°; C2-C3-C4-C5 -124°; C6-C7-C8-C9 88°; C7-C8-C9-O10 -98°; C8-C9-O11-H23 -177°,0.4
3,C1-C2-C3-C4 119°; C2-C3-C4-C5 128°; C6-C7-C8-C9 91°; C7-C8-C9-O10 -98°; C8-C9-O11-H23 -177°,0.5
4,C1-C2-C3-C4 119°; C2-C3-C4-C5 -73°; C6-C7-C8-C9 -80°; C7-C8-C9-O10 93°; C8-C9-O11-H23 177°,0.7
5,C1-C2-C3-C4 0°; C2-C3-C4-C5 -89°; C6-C7-C8-C9 89°; C7-C8-C9-O10 0°; C8-C9-O11-H23 180°,1.3

### C=Cc1ccc(CO)cc1

conformer,shape,ΔE (kJ/mol)
1,C1-C2-C3-C4 174°; C5-C6-C7-O8 -43°; C6-C7-O8-H18 -56°,0.0
2,C1-C2-C3-C4 -177°; C5-C6-C7-O8 162°; C6-C7-O8-H18 175°,4.1

### CC(=O)Cc1ccc(-c2ccc(N)cc2)cc1

conformer,shape,ΔE (kJ/mol)
1,C1-C2-C4-C5 -75°; C2-C4-C5-C6 -62°; C7-C8-C9-C10 38°; C11-C12-N13-H27 -27°,0.0
2,C1-C2-C4-C5 -73°; C2-C4-C5-C6 -66°; C7-C8-C9-C10 37°; C11-C12-N13-H27 156°,0.0
3,C1-C2-C4-C5 -71°; C2-C4-C5-C6 115°; C7-C8-C9-C10 143°; C11-C12-N13-H27 157°,0.1
4,C1-C2-C4-C5 -57°; C2-C4-C5-C6 -69°; C7-C8-C9-C10 -37°; C11-C12-N13-H27 -26°,0.6
5,C1-C2-C4-C5 -175°; C2-C4-C5-C6 104°; C7-C8-C9-C10 -37°; C11-C12-N13-H27 156°,5.6

### CC(=O)Cc1ccc(CN)cc1

conformer,shape,ΔE (kJ/mol)
1,C1-C2-C4-C5 -75°; C2-C4-C5-C6 -67°; C7-C8-C9-N10 -144°; C8-C9-N10-H22 66°,0.0
2,C1-C2-C4-C5 69°; C2-C4-C5-C6 -107°; C7-C8-C9-N10 37°; C8-C9-N10-H22 -174°,0.2
3,C1-C2-C4-C5 63°; C2-C4-C5-C6 -110°; C7-C8-C9-N10 -90°; C8-C9-N10-H22 -58°,0.9
4,C1-C2-C4-C5 64°; C2-C4-C5-C6 -111°; C7-C8-C9-N10 89°; C8-C9-N10-H22 59°,1.1

### CC(=O)Cc1ccc(N)cc1

conformer,shape,ΔE (kJ/mol)
1,C1-C2-C4-C5 73°; C2-C4-C5-C6 -111°; C7-C8-N9-H19 -27°,0.0
2,C1-C2-C4-C5 -61°; C2-C4-C5-C6 -68°; C7-C8-N9-H19 -157°,0.4
3,C1-C2-C4-C5 -167°; C2-C4-C5-C6 -73°; C7-C8-N9-H19 156°,5.2
4,C1-C2-C4-C5 -180°; C2-C4-C5-C6 -89°; C7-C8-N9-H19 28°,5.5
5,C1-C2-C4-C5 -163°; C2-C4-C5-C6 -65°; C7-C8-N9-H19 -156°,5.8

### CC(=O)Cc1ccc(OC(C)=O)cc1

conformer,shape,ΔE (kJ/mol)
1,C1-C2-C4-C5 -63°; C2-C4-C5-C6 110°; C7-C8-O9-C10 -63°; C8-O9-C10-C11 180°,0.0
2,C1-C2-C4-C5 76°; C2-C4-C5-C6 -113°; C7-C8-O9-C10 -58°; C8-O9-C10-C11 -180°,0.1
3,C1-C2-C4-C5 -176°; C2-C4-C5-C6 -85°; C7-C8-O9-C10 -113°; C8-O9-C10-C11 180°,4.5
4,C1-C2-C4-C5 -163°; C2-C4-C5-C6 -69°; C7-C8-O9-C10 124°; C8-O9-C10-C11 -180°,4.9